Relaxed molecules: computed positions (Å); atoms in the order of the SMILES, hydrogens last

**CP(C)[C@H]1C(=O)OC[C@H]1C#N**

atom x y z
C1 2.261 -1.004 -0.416
P2 0.730 -0.161 -0.965
C3 -0.134 -1.602 -1.701
C4 -0.182 -0.095 0.676
C5 0.654 0.663 1.688
O6 1.569 0.254 2.337
O7 0.221 1.948 1.776
C8 -0.866 2.172 0.876
C9 -1.449 0.775 0.630
C10 -2.245 0.714 -0.590
N11 -2.891 0.678 -1.549
H12 2.893 -0.322 0.147
H13 2.053 -1.880 0.199
H14 2.799 -1.316 -1.311
H15 0.398 -1.880 -2.611
H16 -1.154 -1.341 -1.976
H17 -0.141 -2.457 -1.023
H18 -0.362 -1.105 1.041
H19 -0.489 2.606 -0.048
H20 -1.568 2.849 1.352
H21 -2.098 0.505 1.465

**COP(=O)(/C=C\CSC)OC**

atom x y z
C1 0.014 -3.074 0.815
O2 0.387 -2.040 -0.107
P3 0.513 -0.566 0.435
O4 -0.623 -0.049 1.202
C5 0.946 0.302 -1.050
C6 0.434 1.466 -1.474
C7 -0.653 2.263 -0.838
S8 -2.159 2.169 -1.847
C9 -2.594 0.445 -1.553
O10 1.854 -0.666 1.285
C11 2.169 0.428 2.155
H12 0.848 -3.300 1.475
H13 -0.234 -3.943 0.217
H14 -0.850 -2.762 1.398
H15 1.715 -0.178 -1.645
H16 0.804 1.866 -2.412
H17 -0.389 3.319 -0.829
H18 -0.876 1.932 0.172
H19 -3.532 0.269 -2.074
H20 -2.719 0.263 -0.490
H21 -1.832 -0.222 -1.953
H22 2.413 1.315 1.571
H23 1.328 0.639 2.811
H24 3.034 0.123 2.733